**Bond dissociation enthalpy by substituent (calculated, gas phase, 298.15 K, from a machine-learned potential, ±0.5 kcal/mol)**

substituent,molecule,product,bond dissociation enthalpy (kcal/mol)
methyl,CC1CC(=O)N(C(F)(F)F)C1,CC1[CH]C(=O)N(C(F)(F)F)C1 + [H],95.3
H,O=C1CCCN1C(F)(F)F,O=C1[CH]CCN1C(F)(F)F + [H],94.9
ethynyl,C#CC1CC(=O)N(C(F)(F)F)C1,C#CC1[CH]C(=O)N(C(F)(F)F)C1 + [H],96.6
trifluoromethyl,O=C1CC(C(F)(F)F)CN1C(F)(F)F,O=C1[CH]C(C(F)(F)F)CN1C(F)(F)F + [H],96.6
aminomethyl,NCC1CC(=O)N(C(F)(F)F)C1,NCC1[CH]C(=O)N(C(F)(F)F)C1 + [H],95.7
nitro,O=C1CC([N+](=O)[O-])CN1C(F)(F)F,O=C1[CH]C([N+](=O)[O-])CN1C(F)(F)F + [H],97.5
carboxy,O=C(O)C1CC(=O)N(C(F)(F)F)C1,O=C(O)C1[CH]C(=O)N(C(F)(F)F)C1 + [H],95.8
methylsulfonyl,CS(=O)(=O)C1CC(=O)N(C(F)(F)F)C1,CS(=O)(=O)C1[CH]C(=O)N(C(F)(F)F)C1 + [H],94.5